**Electron affinities of radicals, computed (isolated molecules, 298.15 K, ±2 kJ/mol)**

{"radical": "[CH2]C(=O)Oc1c[nH]c2cc(C(=O)O)ccc12", "anion": "[CH2-]C(=O)Oc1c[nH]c2cc(C(=O)O)ccc12", "electron_affinity_kj_per_mol": 218}
{"radical": "CC(C)(C)CC([O])Cc1ccccc1", "anion": "CC(C)(C)CC([O-])Cc1ccccc1", "electron_affinity_kj_per_mol": 226}
{"radical": "[C]#CC1CC1N", "anion": "[C-]#CC1CC1N", "electron_affinity_kj_per_mol": 284}
{"radical": "CC(=O)OC1=C[N]c2cc(C(=O)O)ccc21", "anion": "CC(=O)Oc1c[n-]c2cc(C(=O)O)ccc12", "electron_affinity_kj_per_mol": 286}
{"radical": "[C]#CCCc1cccc(C(=O)OC)c1", "anion": "[C-]#CCCc1cccc(C(=O)OC)c1", "electron_affinity_kj_per_mol": 304}
{"radical": "[O]CCn1nnnc1[N+](=O)[O-]", "anion": "O=[N+]([O-])c1nnnn1CC[O-]", "electron_affinity_kj_per_mol": 310}
{"radical": "[NH]C(=O)CC(=O)OO[N+](=O)[O-]", "anion": "[NH-]C(=O)CC(=O)OO[N+](=O)[O-]", "electron_affinity_kj_per_mol": 343}
{"radical": "CC(=O)Oc1c[nH]c2cc(C([O])=O)ccc12", "anion": "CC(=O)Oc1c[nH]c2cc(C(=O)[O-])ccc12", "electron_affinity_kj_per_mol": 345}